# Tautomers, computed (gas phase, 298.15 K, from a machine-learned potential, ±0.5 kcal/mol)

tautomer A: tautomer B | ΔH (A to B) (kcal/mol) | ΔG (A to B) (kcal/mol) | B at equilibrium (%)
CN(C)C1CCC(C(N)=O)CC1: CN(C)C1CCC(=C(N)O)CC1 | 24.3 | 25.2 | <1
CN(C)C1CCC(C(N)=O)CC1: CN(C)C1CCC(C(=N)O)CC1 | 11.5 | 12.2 | <1
CC(=O)NCC(=O)C(=O)Cc1ccc(C#N)cc1: C=C(O)NC=C(O)C(O)=Cc1ccc(C#N)cc1 | 35.4 | 35.6 | <1
CC(=O)NCC(=O)C(=O)Cc1ccc(C#N)cc1: CC(O)=NC=C(O)C(=O)Cc1ccc(C#N)cc1 | 12.4 | 13.4 | <1
CC(=O)NCC(=O)C(=O)Cc1ccc(C#N)cc1: C=C(O)N=CC(=O)C(O)Cc1ccc(C#N)cc1 | 30.4 | 31.1 | <1
CC(=O)NCC(=O)C(=O)Cc1ccc(C#N)cc1: C=C(O)N=CC(O)C(O)=Cc1ccc(C#N)cc1 | 33.9 | 35.1 | <1
C#Cc1cc(OC(F)(F)F)nc(C(C)C)c1: C#CC1=CC(=C(C)C)NC(OC(F)(F)F)=C1 | 26.4 | 25.0 | <1
NCCNC(=O)NC[N+](=O)[O-]: NCCNC(O)=NC=[N+]([O-])O | 20.0 | 19.5 | <1
NCCNC(=O)NC[N+](=O)[O-]: NCCN=C(O)NC=[N+]([O-])O | 25.5 | 25.0 | <1
NCCNC(=O)NC[N+](=O)[O-]: NCCNC(O)=NC[N+](=O)[O-] | 15.9 | 15.7 | <1
NCCNC(=O)NC[N+](=O)[O-]: NCCNC(=O)NC=[N+]([O-])O | 12.0 | 10.5 | <1
CC(=O)OCC(=S)Cc1ccccc1: CC(=O)OC=C(S)Cc1ccccc1 | -0.7 | -1.4 | 91
CC(=O)OCC(=S)Cc1ccccc1: C=C(O)OCC(=S)Cc1ccccc1 | 26.3 | 26.7 | <1
CC(=O)OCC(=S)Cc1ccccc1: C=C(O)OCC(S)=Cc1ccccc1 | 25.2 | 25.3 | <1
CC(=O)OCC(=S)Cc1ccccc1: C=C(O)OC=C(S)Cc1ccccc1 | 25.1 | 25.0 | <1
COCCNC(=O)CC(F)(F)F: COCCNC(O)=CC(F)(F)F | 23.3 | 23.4 | <1
COCCNC(=O)CC(F)(F)F: COCCN=C(O)CC(F)(F)F | 11.8 | 12.3 | <1
NC(=O)c1ccnc(C=O)n1: N=C(O)c1ccnc(C=O)n1 | 14.0 | 14.2 | <1
O=CCC(Cc1ccc(C(F)(F)F)cc1)B(O)O: OC=CC(Cc1ccc(C(F)(F)F)cc1)B(O)O | 8.3 | 8.1 | <1
CC(=O)OOC(=O)CC1CO1: C=C(O)OOC(=O)CC1CO1 | 23.5 | 24.5 | <1
CC(=O)OOC(=O)CC1CO1: CC(=O)OOC(O)=CC1CO1 | 19.9 | 20.1 | <1
CC(=O)ON=CB(O)O: C=C(O)ON=CB(O)O | 23.1 | 24.2 | <1